# Bond dissociation enthalpies, calculated (isolated molecules, 298.15 K, ±0.5 kcal/mol)

## CC(=O)CC(=O)C=CCC(C)C

bond	radicals formed	bond dissociation enthalpy (kcal/mol)
C-H	CC(=O)CC(=O)[C]=CCC(C)C + [H] (hydrogen atom)	112.1
C-H	CC(=O)CC(=O)C=[C]CC(C)C + [H] (hydrogen atom)	107.5
C-C	[CH]=CC(=O)CC(C)=O + [CH2]C(C)C	102.9
C-H	[CH2]C(C)CC=CC(=O)CC(C)=O + [H] (hydrogen atom)	101.9
C-C	CC(=O)C[C]=O + [CH]=CCC(C)C	98.9
C-H	C[C](C)CC=CC(=O)CC(C)=O + [H] (hydrogen atom)	96.9
C-H	[CH2]C(=O)CC(=O)C=CCC(C)C + [H] (hydrogen atom)	96.4
C-H	CC(=O)[CH]C(=O)C=CCC(C)C + [H] (hydrogen atom)	92.4
C-C	C[CH]CC=CC(=O)CC(C)=O + [CH3] (methyl radical)	89.2
C-C	[CH3] (methyl radical) + CC(C)CC=CC(=O)C[C]=O	86.0
C-H	CC(=O)CC(=O)C=C[CH]C(C)C + [H] (hydrogen atom)	83.4
C-C	C[C]=O (acetyl radical) + [CH2]C(=O)C=CCC(C)C	78.4
C-C	[CH2]C(C)=O + CC(C)CC=C[C]=O	77.8
C-C	[CH2]C=CC(=O)CC(C)=O + C[CH]C (isopropyl radical)	71.9

## CC(=O)CC(=O)C=CCC(F)(F)F

bond	radicals formed	bond dissociation enthalpy (kcal/mol)
C-F	CC(=O)CC(=O)C=CC[C](F)F + [F] (fluorine atom)	127.7
C-H	CC(=O)CC(=O)[C]=CCC(F)(F)F + [H] (hydrogen atom)	111.2
C-H	CC(=O)CC(=O)C=[C]CC(F)(F)F + [H] (hydrogen atom)	110.0
C-C	[CH]=CC(=O)CC(C)=O + [CH2]C(F)(F)F	103.6
C-C	CC(=O)C[C]=O + [CH]=CCC(F)(F)F	97.4
C-H	[CH2]C(=O)CC(=O)C=CCC(F)(F)F + [H] (hydrogen atom)	96.1
C-H	CC(=O)[CH]C(=O)C=CCC(F)(F)F + [H] (hydrogen atom)	92.3
C-H	CC(=O)CC(=O)C=C[CH]C(F)(F)F + [H] (hydrogen atom)	87.3
C-C	[CH3] (methyl radical) + O=[C]CC(=O)C=CCC(F)(F)F	86.2
C-C	[CH2]C=CC(=O)CC(C)=O + F[C](F)F	82.8
C-C	[CH2]C(C)=O + O=[C]C=CCC(F)(F)F	78.1
C-C	C[C]=O (acetyl radical) + [CH2]C(=O)C=CCC(F)(F)F	77.3

## CC(=O)CC(=O)C=CCC(N)=O

bond	radicals formed	bond dissociation enthalpy (kcal/mol)
N-H	CC(=O)CC(=O)C=CCC([NH])=O + [H] (hydrogen atom)	114.6
C-H	CC(=O)CC(=O)[C]=CCC(N)=O + [H] (hydrogen atom)	111.0
C-H	CC(=O)CC(=O)C=[C]CC(N)=O + [H] (hydrogen atom)	106.3
C-N	CC(=O)CC(=O)C=CC[C]=O + [NH2] (amino radical)	102.3
C-C	[CH]=CC(=O)CC(C)=O + [CH2]C(N)=O	100.3
C-C	CC(=O)C[C]=O + [CH]=CCC(N)=O	100.2
C-H	[CH2]C(=O)CC(=O)C=CCC(N)=O + [H] (hydrogen atom)	96.3
C-H	CC(=O)[CH]C(=O)C=CCC(N)=O + [H] (hydrogen atom)	93.0
C-C	[CH3] (methyl radical) + NC(=O)CC=CC(=O)C[C]=O	87.1
C-H	CC(=O)CC(=O)C=C[CH]C(N)=O + [H] (hydrogen atom)	83.9
C-C	[CH2]C(C)=O + NC(=O)CC=C[C]=O	80.1
C-C	C[C]=O (acetyl radical) + [CH2]C(=O)C=CCC(N)=O	77.5
C-C	[CH2]C=CC(=O)CC(C)=O + N[C]=O	71.9

## CC(=O)CC(=O)C=CCC=O

bond	radicals formed	bond dissociation enthalpy (kcal/mol)
C-H	CC(=O)CC(=O)[C]=CCC=O + [H] (hydrogen atom)	112.0
C-H	CC(=O)CC(=O)C=[C]CC=O + [H] (hydrogen atom)	108.7
C-C	CC(=O)C[C]=O + [CH]=CCC=O	97.9
C-H	[CH2]C(=O)CC(=O)C=CCC=O + [H] (hydrogen atom)	96.1
C-C	[CH]=CC(=O)CC(C)=O + [CH2]C=O	94.2
C-H	CC(=O)[CH]C(=O)C=CCC=O + [H] (hydrogen atom)	92.9
C-H	CC(=O)CC(=O)C=CC[C]=O + [H] (hydrogen atom)	90.6
C-C	[CH3] (methyl radical) + O=[C]CC(=O)C=CCC=O	85.9
C-H	CC(=O)CC(=O)C=C[CH]C=O + [H] (hydrogen atom)	80.8
C-C	[CH2]C(C)=O + O=[C]C=CCC=O	78.1
C-C	C[C]=O (acetyl radical) + [CH2]C(=O)C=CCC=O	77.9
C-C	[CH2]C=CC(=O)CC(C)=O + [CH]=O (formyl radical)	65.8